# Bonds broken and formed (calculated, gas phase, 298.15 K, bond dissociation enthalpies in kcal/mol, machine-learned potential, ±0.5 kcal/mol)

CC(=O)CC(O)C(C)=O + ClCl → CC(=O)CCl + CC(=O)C(O)Cl
Broken: C-C in CC(=O)CC(O)C(C)=O 67.2, Cl-Cl in ClCl 57.8
Formed: C-Cl in CC(=O)CCl 76.2, C-Cl in CC(=O)C(O)Cl 67.1
ΔH = 125.0 - 143.3 = -18.3 kcal/mol

CC(=O)CC(O)C(C)C + [H][H] → C + CCC(O)CC(C)=O
Broken: C-C in CC(=O)CC(O)C(C)C 88.8, H-H in [H][H] 104.1
Formed: C-H in C 104.7, C-H in CCC(O)CC(C)=O 100.0
ΔH = 192.9 - 204.7 = -11.8 kcal/mol